**Computed heats of reaction (gas phase, 298.15 K, ±4 kJ/mol)**

| reaction | type | ΔH (kJ/mol) |
| --- | --- | --- |
| CN(C)CNS(=O)(=O)c1cccc(N(C)C)c1 + nitric acid, O[N+](=O)[O-] = CN(C)CNS(=O)(=O)c1cccc(N(C)C)c1[N+](=O)[O-] + water, O | nitration of the aromatic ring with nitric acid | -90 |
| CN(C)CNS(=O)(=O)c1cccc(N(C)C)c1 + chlorine, ClCl = CN(C)CNS(=O)(=O)c1cccc(N(C)CCl)c1 + hydrogen chloride, Cl | chlorination of a saturated carbon | -135 |
| CN(C)CNS(=O)(=O)c1cccc(N(C)C)c1 + nitric acid, O[N+](=O)[O-] = CN(C)CNS(=O)(=O)c1cc(N(C)C)ccc1[N+](=O)[O-] + water, O | nitration of the aromatic ring with nitric acid | -114 |
| CN(C)CNS(=O)(=O)c1cccc(N(C)C)c1 + chlorine, ClCl = CN(C)c1cccc(S(=O)(=O)NC(Cl)N(C)C)c1 + hydrogen chloride, Cl | chlorination of a saturated carbon | -145 |
| CN(C)CNS(=O)(=O)c1cccc(N(C)C)c1 + chlorine, ClCl = CN(C)CNS(=O)(=O)c1cccc(N(C)C)c1Cl + hydrogen chloride, Cl | chlorination of the aromatic ring | -101 |
| CN(C)CNS(=O)(=O)c1cccc(N(C)C)c1 + chlorine, ClCl = CN(C)CNS(=O)(=O)c1cc(N(C)C)ccc1Cl + hydrogen chloride, Cl | chlorination of the aromatic ring | -114 |